Bonds broken and formed, calculated (isolated molecules, 298.15 K, bond dissociation enthalpies in kJ/mol, ±2 kJ/mol)

CC(C)(C)CPCO + chloromethane (CCl) -> neopentane (CC(C)(C)C) + OCPCCl: ΔH -6 kJ/mol
  broken: C-C in CC(C)(C)CPCO 337, C-Cl in chloromethane (CCl) 350
  formed: C-C in neopentane (CC(C)(C)C) 366, C-Cl in OCPCCl 327